**Geometry and vibrations of Cc1ccc(C(N)=O)c2c(C)cccc12, C13H13NO (calculated, gas phase, Å, at the energy minimum)**

Frequencies (harmonic, cm-1): 42, 89, 102, 154, 168, 180, 210, 214, 257, 274, 280, 310, 356, 416, 461, 472, 501, 517, 521, 555, 598, 625, 632, 667, 720, 774, 788, 800, 814, 853, 890, 913, 956, 977, 989, 1025, 1041, 1062, 1066, 1094, 1116, 1149, 1170, 1195, 1230, 1254, 1284, 1346, 1361, 1387, 1410, 1421, 1424, 1445, 1494, 1495, 1500, 1508, 1514, 1561, 1618, 1629, 1643, 1655, 1754, 3037, 3048, 3100, 3118, 3129, 3137, 3172, 3175, 3188, 3194, 3216, 3605, 3751
Zero-point energy: 603 kJ/mol
Entropy at 298.15 K (vibrations below 60 cm^-1 counted as 60): 473.2 J/(mol K)
Rotational constants (GHz): 0.875, 0.586, 0.372

28
C13H13NO
C -0.057 0.170 -0.307
C -0.398 -1.010 2.244
H 0.892 1.645 3.524
C 0.226 0.757 -1.584
H -0.975 -3.273 -1.128
C -1.095 -1.501 1.126
C -1.916 -1.434 -1.154
C 1.727 2.347 -0.508
H 0.199 0.689 -3.709
C 1.506 1.772 0.713
N -1.739 -2.739 -1.494
H 2.231 0.546 3.224
O -2.822 -0.761 -1.604
C 1.095 1.824 -1.648
H -0.545 -1.478 3.209
H -0.246 -0.839 -2.961
H 2.012 2.154 1.587
C 0.437 0.069 2.128
H -1.399 0.483 -2.977
H -2.393 -3.164 -2.125
C 1.149 0.602 3.339
C 0.624 0.671 0.846
C -0.959 -0.925 -0.115
C -0.343 0.244 -2.878
H -1.790 -2.322 1.251
H 1.307 2.261 -2.615
H 0.872 0.026 4.219
H 2.400 3.187 -0.603